Calculated reaction enthalpies from bond strengths (gas phase, 298.15 K, bond dissociation enthalpies in kcal/mol, machine-learned potential, ±0.5 kcal/mol)

C#CCN=C(C)OC + Br → CBr + C#CCN=C(C)O: ΔH -5.4 kcal/mol
  broken: C-O in C#CCN=C(C)OC 73.3, Br-H in Br 87.2
  formed: C-Br in CBr 70.2, O-H in C#CCN=C(C)O 95.7

C=C(C)CN=C(C)OC + N → COC(C)=NCN + C=CC: ΔH 9.8 kcal/mol
  broken: C-C in C=C(C)CN=C(C)OC 87.7, N-H in N 107.2
  formed: C-N in COC(C)=NCN 77.5, C-H in C=CC 107.6